**Reaction energies, computed (isolated molecules, 298.15 K, machine-learned potential, ±0.9 kcal/mol)**

{"reaction": "CP(C)OB(O)c1cccc([Si](C)(C)C)c1 + O[N+](=O)[O-] -> CP(C)OB(O)c1cc([N+](=O)[O-])cc([Si](C)(C)C)c1 + O", "type": "nitration of the aromatic ring with nitric acid", "delta_h_kcal_per_mol": -31.9, "delta_g_kcal_per_mol": -30.4}
{"reaction": "CP(C)OB(O)c1cccc([Si](C)(C)C)c1 + ClCl -> CP(CCl)OB(O)c1cccc([Si](C)(C)C)c1 + Cl", "type": "chlorination of a saturated carbon", "delta_h_kcal_per_mol": -24.8, "delta_g_kcal_per_mol": -23.9}
{"reaction": "CP(C)OB(O)c1cccc([Si](C)(C)C)c1 + ClCl -> CP(C)OB(O)c1cccc([Si](C)(C)CCl)c1 + Cl", "type": "chlorination of a saturated carbon", "delta_h_kcal_per_mol": -25.5, "delta_g_kcal_per_mol": -24.7}
{"reaction": "CP(C)OB(O)c1cccc([Si](C)(C)C)c1 + O[N+](=O)[O-] -> CP(C)OB(O)c1cc([Si](C)(C)C)ccc1[N+](=O)[O-] + O", "type": "nitration of the aromatic ring with nitric acid", "delta_h_kcal_per_mol": -30.4, "delta_g_kcal_per_mol": -28.5}
{"reaction": "CP(C)OB(O)c1cccc([Si](C)(C)C)c1 + ClCl -> CP(C)OB(O)c1cccc([Si](C)(C)C)c1Cl + Cl", "type": "chlorination of the aromatic ring", "delta_h_kcal_per_mol": -26.6, "delta_g_kcal_per_mol": -25.7}
{"reaction": "CP(C)OB(O)c1cccc([Si](C)(C)C)c1 + ClCl -> CP(C)OB(O)c1ccc(Cl)c([Si](C)(C)C)c1 + Cl", "type": "chlorination of the aromatic ring", "delta_h_kcal_per_mol": -30.9, "delta_g_kcal_per_mol": -30.1}